Computed effects of one substituent (isolated molecules)

Length of the C-C bond:

substituent,molecule,length of the C-C bond (Å)
dihydroxyboryl,CC(=O)NCC=C=CB(O)O,1.511
trifluoromethoxy,CC(=O)NCC=C=COC(F)(F)F,1.510
chloromethyl,CC(=O)NCC=C=CCCl,1.508
H,C=C=CCNC(C)=O,1.507
trifluoromethyl,CC(=O)NCC=C=CC(F)(F)F,1.508
vinyl,C=CC=C=CCNC(C)=O,1.508

Length of the C:C bond:

substituent	molecule	length of the C:C bond (Å)
4-methylphenyl	Cc1ccc(-c2cnc[nH]2)cc1	1.373
ethyl	CCc1cnc[nH]1	1.368
tert-butyl	CC(C)(C)c1cnc[nH]1	1.369
bromo	Brc1cnc[nH]1	1.364
2-hydroxyethyl	OCCc1cnc[nH]1	1.369
phenyl	c1ccc(-c2cnc[nH]2)cc1	1.373
acetamido	CC(=O)Nc1cnc[nH]1	1.369
dimethylphosphino	CP(C)c1cnc[nH]1	1.376
carboxymethyl	O=C(O)Cc1cnc[nH]1	1.368
formyl	O=Cc1cnc[nH]1	1.378
vinyl	C=Cc1cnc[nH]1	1.374
amino	Nc1cnc[nH]1	1.368
2-oxopropyl	CC(=O)Cc1cnc[nH]1	1.369
chloromethyl	ClCc1cnc[nH]1	1.368
aminomethyl	NCc1cnc[nH]1	1.368
4-fluorophenyl	Fc1ccc(-c2cnc[nH]2)cc1	1.373
dihydroxyboryl	OB(O)c1cnc[nH]1	1.378
chloro	Clc1cnc[nH]1	1.364
propargyl	C#CCc1cnc[nH]1	1.367
fluoro	Fc1cnc[nH]1	1.357
H	imidazole, c1c[nH]cn1	1.366
cyanomethyl	N#CCc1cnc[nH]1	1.366
4-aminophenyl	Nc1ccc(-c2cnc[nH]2)cc1	1.373
methoxycarbonyl	COC(=O)c1cnc[nH]1	1.373
methylthio	CSc1cnc[nH]1	1.371
phenoxy	c1ccc(Oc2cnc[nH]2)cc1	1.362
acetoxy	CC(=O)Oc1cnc[nH]1	1.363
fluoromethyl	FCc1cnc[nH]1	1.368
2-furyl	c1coc(-c2cnc[nH]2)c1	1.373
methylsulfonyl	CS(=O)(=O)c1cnc[nH]1	1.372
allyl	C=CCc1cnc[nH]1	1.368
2-thienyl	c1csc(-c2cnc[nH]2)c1	1.374
acetyl	CC(=O)c1cnc[nH]1	1.377
isopropyl	CC(C)c1cnc[nH]1	1.368
4-chlorophenyl	Clc1ccc(-c2cnc[nH]2)cc1	1.373
dimethylamino	CN(C)c1cnc[nH]1	1.370
4-cyanophenyl	N#Cc1ccc(-c2cnc[nH]2)cc1	1.374
trifluoromethoxy	FC(F)(F)Oc1cnc[nH]1	1.360
carboxy	O=C(O)c1cnc[nH]1	1.374
hydroxymethyl	OCc1cnc[nH]1	1.369

Length of the C=O bond:

substituent,molecule,length of the C=O bond (Å)
acetamido,CC(=O)NCNC(=O)c1cccc(OC(C)=O)c1,1.222
methylsulfonyl,CC(=O)Oc1cccc(C(=O)NCS(C)(=O)=O)c1,1.219
methoxy,COCNC(=O)c1cccc(OC(C)=O)c1,1.219
amino,CC(=O)Oc1cccc(C(=O)NCN)c1,1.222
cyano,CC(=O)Oc1cccc(C(=O)NCC#N)c1,1.216
ethynyl,C#CCNC(=O)c1cccc(OC(C)=O)c1,1.220
hydroxy,CC(=O)Oc1cccc(C(=O)NCO)c1,1.223
hydroxymethyl,CC(=O)Oc1cccc(C(=O)NCCO)c1,1.227
formyl,CC(=O)Oc1cccc(C(=O)NCC=O)c1,1.221
methylthio,CSCNC(=O)c1cccc(OC(C)=O)c1,1.219
cyclopropyl,CC(=O)Oc1cccc(C(=O)NCC2CC2)c1,1.221
ethyl,CCCNC(=O)c1cccc(OC(C)=O)c1,1.221
tert-butyl,CC(=O)Oc1cccc(C(=O)NCC(C)(C)C)c1,1.220
carbamoyl,CC(=O)Oc1cccc(C(=O)NCC(N)=O)c1,1.227
methyl,CCNC(=O)c1cccc(OC(C)=O)c1,1.220
carboxy,CC(=O)Oc1cccc(C(=O)NCC(=O)O)c1,1.221
isopropyl,CC(=O)Oc1cccc(C(=O)NCC(C)C)c1,1.220
acetoxy,CC(=O)OCNC(=O)c1cccc(OC(C)=O)c1,1.217
vinyl,C=CCNC(=O)c1cccc(OC(C)=O)c1,1.220
trifluoromethyl,CC(=O)Oc1cccc(C(=O)NCC(F)(F)F)c1,1.216
nitro,CC(=O)Oc1cccc(C(=O)NC[N+](=O)[O-])c1,1.213
acetyl,CC(=O)CNC(=O)c1cccc(OC(C)=O)c1,1.222
dimethylamino,CC(=O)Oc1cccc(C(=O)NCN(C)C)c1,1.220
methoxycarbonyl,COC(=O)CNC(=O)c1cccc(OC(C)=O)c1,1.221
bromo,CC(=O)Oc1cccc(C(=O)NCBr)c1,1.215
mercapto,CC(=O)Oc1cccc(C(=O)NCS)c1,1.220
H,CNC(=O)c1cccc(OC(C)=O)c1,1.220
chloro,CC(=O)Oc1cccc(C(=O)NCCl)c1,1.215
aminomethyl,CC(=O)Oc1cccc(C(=O)NCCN)c1,1.222
fluoro,CC(=O)Oc1cccc(C(=O)NCF)c1,1.214